A distorted molecule: computed positions (pm), displacements from the relaxed shape (pm), forces (nN, ±0.014) and work on the way back, half of force times distance (zJ); atoms in the order of the SMILES, hydrogens last

C[C@@H]1C[C@@H]1c1ccc(F)cc1

{"atoms": ["C", "C", "C", "C", "C", "C", "C", "C", "F", "C", "C", "H", "H", "H", "H", "H", "H", "H", "H", "H", "H", "H"],
 "positions": [[-100.2, 68.1, 208.7], [13.2, 153.6, 161.8], [-0.9, 235.0, 36.7], [89.3, 115.2, 29.6], [48.5, -6.0, -41.2], [98.1, -134.3, 2.7], [66.6, -246.5, -66.0], [-10.6, -239.8, -181.7], [-42.7, -349.8, -248.5], [-55.1, -112.6, -233.6], [-20.2, -2.1, -160.2], [-159.0, 29.4, 127.6], [-59.7, -17.8, 267.9], [-167.7, 124.5, 272.6], [78.3, 192.7, 235.5], [41.3, 334.8, 35.4], [-96.1, 224.3, -11.7], [196.0, 138.0, 36.0], [153.5, -137.5, 95.3], [91.3, -347.0, -33.7], [-108.5, -113.2, -323.2], [-54.4, 96.9, -195.8]],
 "displacements": [[-1.6, 1.9, -1.0], [-2.1, 2.3, 1.1], [1.7, -0.2, -0.6], [0.9, -0.3, -3.7], [-3.7, 0.9, 2.3], [4.1, -2.2, 0.3], [3.3, 1.8, 1.1], [-0.3, -2.0, 2.1], [-1.8, -0.1, 3.2], [-1.9, 3.5, -0.7], [0.9, -1.3, 1.5], [-2.5, 2.4, 1.5], [2.9, 1.1, 0.2], [-2.0, 0.1, -0.3], [1.0, -1.6, -2.8], [-0.4, 1.3, 1.8], [1.9, -1.9, 1.2], [1.6, 0.2, 2.1], [2.4, 0.9, 1.2], [-3.7, -1.5, -1.3], [1.4, -1.0, 1.5], [-1.1, 1.6, 3.5]],
 "forces": [[0.9, -0.834, 1.599], [0.432, -0.779, -2.618], [0.053, 0.257, 0.396], [-0.337, 1.476, 2.584], [2.545, -3.126, 0.299], [-1.027, 4.219, 0.622], [-1.196, -3.126, -1.607], [-0.682, 4.656, -0.917], [-0.046, -0.789, -0.108], [2.463, -5.114, 3.073], [-1.646, 2.954, -0.93], [-0.184, -0.364, -0.686], [-0.767, 0.901, -0.722], [-0.006, 0.086, 0.219], [0.574, 0.52, 1.077], [-0.013, -0.256, -0.24], [-0.376, 0.22, -0.338], [-0.531, -0.424, -0.288], [0.165, -0.192, -0.027], [0.46, 0.289, 0.257], [-1.249, 0.455, -1.913], [0.468, -1.027, 0.272]],
 "work": [[2.0], [3.0], [0.0], [5.0], [6.0], [7.0], [6.0], [6.0], [0.0], [12.0], [3.0], [1.0], [1.0], [0.0], [2.0], [0.0], [1.0], [1.0], [0.0], [1.0], [3.0], [1.0]]}

Sum of the work: 59 zJ. Energy above the relaxed shape: 60 zJ